Isomers, calculated (gas phase, 298.15 K)

**C10H12O3S (±3 kJ/mol)**

isomer: relative enthalpy (kJ/mol)
COC(=O)[C@@H](CC=O)Cc1cccs1: 0
COc1ccc(CSC(=O)CO)cc1: 26
C=C(C)COC(=O)OCc1cccs1: 31
CS(=O)(=O)C(=O)CCc1ccccc1: 33
COc1ccc([C@@H](O)C(=O)CS)cc1: 43
C=Cc1cc(OC)cc(S(C)(=O)=O)c1: 98

**C13H18N8O2 (±4 kJ/mol)**

C=C(NC(C)=O)c1nnn(CN[C@@H]2CCN(C(N)=O)C2)c1C#N: 0
Cc1nc(OC2CCCCC2)nc(NN)c1C(=O)n1cnnn1: 81

**C4H6BrNO2S (±1.7 kJ/mol)**

NC(=O)CC(=O)SCBr: 0
NC(=O)COC(=S)CBr: 58
CS(=O)(=O)C[C@@H](Br)C#N: 136
C[S@@](=O)CC(=O)/N=C/Br: 183
C#CCS(=O)(=O)NCBr: 261
C#CCNS(=O)(=O)CBr: 280

**CH5BO4 (±1.2 kJ/mol)**

OCOB(O)O: 0
OOCB(O)O: 383

**C7H9F2N (±1.9 kJ/mol)**

N#C[C@@H]1CCC[C@H]1C(F)F: 0
C=C(C)[C@@H](C#N)CC(F)F: 57
N[C@H]1C=C[C@H](C(F)F)C=C1: 77
C=C(C)/N=C/C=C/C(F)F: 133
CC#CC/C(=N\C)C(F)F: 211
C#CCC/C(=N\C)C(F)F: 223
C#CCN(C)/C=C/C(F)F: 251

**C7H11ClOSi (±1.9 kJ/mol)**

[SiH3]CC[C@@H](Cl)c1ccco1: 0
[SiH3][C@@H](Cl)CCc1ccco1: 0